## Calculated geometry (isolated molecules, Å, at the energy minimum)

23
C8H13NO
O -0.0462 -0.7982 -0.5964
H -1.2471 -2.6652 -1.9610
H 0.3217 2.7461 1.3460
C -0.1618 0.7907 2.2749
H -1.1993 0.8669 1.9898
C 0.8299 0.5946 1.1653
H -0.5096 1.1957 -0.3713
C -1.3544 -1.1047 -0.5196
C 1.9222 0.2237 -2.2073
H 2.7175 0.6026 -2.8318
H -2.6075 -2.8131 -0.8308
N -2.2301 -0.2590 -0.1572
H 1.6922 -0.0255 1.3718
C 1.4416 0.9544 -1.2046
H 1.5331 -0.7608 -2.4196
C 0.3556 0.5391 -0.2599
H 1.5660 2.1743 2.5452
C -1.5635 -2.5311 -0.9280
H -3.1480 -0.6872 -0.1857
C 0.7564 1.9142 1.8815
H 0.0309 0.2884 3.2101
H -0.9512 -3.1832 -0.3081
H 1.8516 1.9372 -1.0033

Structure: C=C[C@@H](OC(C)=N)C1CC1

22
C7H11NO3
C -0.6015 -0.0237 2.1130
H -2.4589 -2.2348 -1.3790
H 1.9035 1.2593 -2.1066
O -0.7801 -0.7289 -0.1670
H -1.5257 -1.3933 -2.6096
C -1.3603 0.8579 2.7572
H -0.3630 1.2115 0.3621
H 3.7708 0.4494 0.5050
H 3.8551 0.3401 -1.2655
O -2.3562 0.8096 -0.6508
H -1.6656 1.7792 2.2802
H -0.2997 -0.9602 2.5645
C 1.8777 0.3696 -0.4583
N 1.2601 0.9947 -1.3698
H -3.2207 -0.9284 -2.3258
O 1.2279 -0.0701 0.6509
H -1.7032 0.6748 3.7646
C -1.8519 -0.2633 -0.8481
C -2.3046 -1.2714 -1.8592
C -0.1511 0.2058 0.7128
H 3.4226 -1.0789 -0.2896
C 3.3247 0.0011 -0.3808

Structure: C=C[C@@H](OC(C)=N)OC(C)=O

24
C7H14NOP
C -0.4108 1.0262 -0.0000
H -0.8194 -1.5712 -1.3013
H 0.3967 2.5324 3.0386
H -1.9815 -0.4067 2.2199
H 2.0611 0.4218 -2.6941
C 2.5693 -1.0300 -0.6583
C 0.4531 1.8361 2.2152
H -1.0224 -1.5468 1.2538
H -2.5586 -1.6301 -1.6447
H 3.1524 -0.6924 0.1966
H 2.1164 -1.9838 -0.3929
P -2.0718 0.1894 -0.1318
C -0.3875 1.9318 1.1870
H 1.2119 1.0683 2.2483
C 1.4977 -0.0292 -0.9648
H -1.5477 -0.4076 -2.4257
C -1.9442 -0.9663 1.2867
H -1.1473 2.7048 1.1751
N 1.3308 0.6433 -2.0276
H -2.7973 -1.6436 1.2621
C -1.7044 -0.9682 -1.5057
H 3.2263 -1.1668 -1.5120
H -0.2881 1.6064 -0.9160
O 0.6652 0.0821 0.0917

Structure: C=C[C@@H](OC(C)=N)P(C)C

29
C12H12F3NO
O -0.3077 -1.7127 1.1519
C 0.8419 -2.3474 0.8353
H 2.1439 2.7912 -1.0108
C 0.5483 -3.7427 0.3800
H -3.3027 -0.4167 3.1229
C -0.9960 0.5732 -0.6492
H -0.0000 -4.2752 1.1548
H -1.4288 1.0533 2.6708
C -1.4202 0.0291 2.3171
C 1.2665 2.1692 -0.9064
C 1.1208 1.3398 0.1982
H 1.4666 -4.2760 0.1540
F 1.2384 2.4530 -4.0158
C -2.4516 -0.7745 2.5625
F 1.0584 4.2139 -2.7962
H -1.6164 1.4142 -2.5252
C 0.4655 3.0521 -3.0964
F -0.6946 3.3403 -3.6952
C 0.2783 2.1910 -1.8838
C -0.1881 -0.3427 1.5496
H 0.6930 -0.2406 2.1846
C -0.0112 0.5439 0.3363
H -0.0797 -3.7114 -0.5086
H -1.8785 -0.0424 -0.5384
N 1.9650 -1.7669 0.9394
H 2.7072 -2.4015 0.6683
H 1.8972 1.2939 0.9490
C -0.8517 1.3887 -1.7629
H -2.4637 -1.7962 2.2141

Structure: C=C[C@@H](OC(C)=N)c1ccc(C(F)(F)F)cc1

29
C12H15NO
H 1.9632 -0.4373 -2.4894
O -0.3802 -1.9319 -0.6194
C 2.0333 -2.4184 -1.8045
H -0.9715 3.4945 0.0564
C -0.3573 2.6179 0.2187
N -2.4760 -1.0895 -0.9702
C 0.6982 3.7925 2.1828
C 1.4663 -1.2211 -1.9300
H -1.6367 -3.0238 1.3920
C -2.0953 -3.1302 0.4104
H -1.2134 1.5340 -1.4291
H 2.0078 1.4133 2.3060
C -1.7170 -1.9621 -0.4469
H -3.1736 -3.1957 0.5203
C 0.1502 -0.8113 -1.3444
H -0.5475 -0.5589 -2.1438
H 1.4923 4.4479 1.8227
H -1.7188 -4.0503 -0.0329
H 2.9884 -2.6245 -2.2650
H 1.5551 -3.2087 -1.2457
H -3.4412 -1.2901 -0.7350
C 0.2884 0.3848 -0.4315
C 0.5408 2.5990 1.2832
C -0.4879 1.5212 -0.6272
H 0.9555 3.4888 3.1961
H -0.2196 4.3762 2.2231
C 1.3083 1.4496 1.4803
H 1.7979 -0.5236 0.7916
C 1.1903 0.3577 0.6313

Structure: C=C[C@@H](OC(C)=N)c1ccc(C)cc1

26
C11H12ClNO
C 1.8422 0.9279 -0.2547
C -0.6061 -0.7487 1.9857
H 2.0160 1.5277 0.6279
H -2.3504 -1.7278 2.7117
H -1.2962 2.5357 -0.9857
C 2.6741 -0.2507 -2.1645
H -1.3594 -2.7062 1.6379
C 0.3327 -0.2931 -1.6702
C 1.3917 -0.6853 -2.4775
C 2.9122 0.5557 -1.0614
H 3.9185 0.8745 -0.8345
C -0.6161 0.9273 0.3152
H -0.8258 -2.4160 3.3058
H -3.6174 1.8675 -1.1994
O -1.2297 -0.2238 0.9099
H 0.7475 -0.7400 3.2803
H 1.2327 -1.3126 -3.3419
C 0.5494 0.5132 -0.5540
C -1.3248 -1.9783 2.4464
H -3.3141 0.4019 -0.1071
H -0.6727 -0.6144 -1.9085
C -2.9341 1.2835 -0.6007
N 0.4331 -0.2100 2.4756
Cl 4.0007 -0.7291 -3.1712
C -1.6610 1.6505 -0.4783
H -0.2430 1.5705 1.1134

Structure: C=C[C@@H](OC(C)=N)c1ccc(Cl)cc1